**Conformers, computed (gas phase, atoms numbered as in the SMILES, hydrogens last, ±0.4 kJ/mol)**

NC(=O)c1cscc1-c1ccccc1:

| conformer | shape | energy above the lowest (kJ/mol) |
| --- | --- | --- |
| 1 | H15-N1-C2-O3 -174°; N1-C2-C4-C5 155°; C7-C8-C9-C10 124° | 0.0 |
| 2 | H15-N1-C2-O3 9°; N1-C2-C4-C5 -42°; C7-C8-C9-C10 48° | 8.6 |

NC(=O)c1cscc1C(=O)O:

| conformer | shape | energy above the lowest (kJ/mol) |
| --- | --- | --- |
| 1 | H12-N1-C2-O3 1°; N1-C2-C4-C5 -179°; C7-C8-C9-O10 -179°; C8-C9-O11-H16 -180°; hydrogen bond N1-H···O10 1.79 Å | 0.0 |
| 2 | H12-N1-C2-O3 164°; N1-C2-C4-C5 -24°; C7-C8-C9-O10 11°; C8-C9-O11-H16 0°; hydrogen bond O11-H···O3 1.62 Å | 4.6 |
| 3 | H12-N1-C2-O3 163°; N1-C2-C4-C5 -167°; C7-C8-C9-O10 15°; C8-C9-O11-H16 178° | 18.9 |
| 4 | H12-N1-C2-O3 -12°; N1-C2-C4-C5 58°; C7-C8-C9-O10 -154°; C8-C9-O11-H16 -178° | 21.4 |
| 5 | H12-N1-C2-O3 -10°; N1-C2-C4-C5 49°; C7-C8-C9-O10 27°; C8-C9-O11-H16 -178° | 21.9 |

NC(=O)c1cscc1CO:

| conformer | shape | energy above the lowest (kJ/mol) |
| --- | --- | --- |
| 1 | H11-N1-C2-O3 -6°; N1-C2-C4-C5 25°; C7-C8-C9-O10 110°; C8-C9-O10-H17 67°; hydrogen bond O10-H···O3 1.92 Å | 0.0 |
| 2 | H11-N1-C2-O3 -163°; N1-C2-C4-C5 -164°; C7-C8-C9-O10 114°; C8-C9-O10-H17 -54°; hydrogen bond N1-H···O10 1.93 Å | 3.1 |
| 3 | H11-N1-C2-O3 9°; N1-C2-C4-C5 162°; C7-C8-C9-O10 -111°; C8-C9-O10-H17 175°; hydrogen bond N1-H···O10 1.96 Å | 9.6 |
| 4 | H11-N1-C2-O3 -159°; N1-C2-C4-C5 17°; C7-C8-C9-O10 -6°; C8-C9-O10-H17 175° | 13.6 |
| 5 | H11-N1-C2-O3 -159°; N1-C2-C4-C5 21°; C7-C8-C9-O10 -11°; C8-C9-O10-H17 -72° | 14.9 |

NC(=O)c1cscc1Cc1ccccc1:

| conformer | shape | energy above the lowest (kJ/mol) |
| --- | --- | --- |
| 1 | H16-N1-C2-O3 -10°; N1-C2-C4-C5 35°; C7-C8-C9-C10 -110°; C8-C9-C10-C11 -117° | 0.0 |
| 2 | H16-N1-C2-O3 10°; N1-C2-C4-C5 161°; C7-C8-C9-C10 -103°; C8-C9-C10-C11 -156° | 1.2 |
| 3 | H16-N1-C2-O3 9°; N1-C2-C4-C5 -25°; C7-C8-C9-C10 9°; C8-C9-C10-C11 85° | 2.1 |
| 4 | H16-N1-C2-O3 -8°; N1-C2-C4-C5 29°; C7-C8-C9-C10 75°; C8-C9-C10-C11 82° | 5.0 |